## Effects of one substituent (calculated, gas phase, 298.15 K, ±0.5 kcal/mol)

### Bond dissociation enthalpy

substituent	molecule	product	bond dissociation enthalpy (kcal/mol)
nitro	NCC(O)C[N+](=O)[O-]	NC[CH]C[N+](=O)[O-] + [OH]	97.0
benzyl	NCC(O)CCc1ccccc1	NC[CH]CCc1ccccc1 + [OH]	99.8
methoxycarbonyl	COC(=O)CC(O)CN	COC(=O)C[CH]CN + [OH]	99.5
hydroxymethyl	NCC(O)CCO	NC[CH]CCO + [OH]	96.8
carboxy	NCC(O)CC(=O)O	NC[CH]CC(=O)O + [OH]	97.8
trifluoromethyl	NCC(O)CC(F)(F)F	NC[CH]CC(F)(F)F + [OH]	97.6
hydroxy	NCC(O)CO	NC[CH]CO + [OH]	99.2
ethynyl	C#CCC(O)CN	C#CC[CH]CN + [OH]	99.6
phenyl	NCC(O)Cc1ccccc1	NC[CH]Cc1ccccc1 + [OH]	99.3
amino	NCC(O)CN	NC[CH]CN + [OH]	99.6
tert-butyl	CC(C)(C)CC(O)CN	CC(C)(C)C[CH]CN + [OH]	97.3
fluoro	NCC(O)CF	NC[CH]CF + [OH]	98.0

### Exchange of bromine for chlorine with Cl

substituent	molecule	product	reaction enthalpy (kcal/mol)
4-methoxyphenyl	COc1ccc(CCBr)cc1	COc1ccc(CCCl)cc1 + Br	2.2
chloromethyl	ClCCCBr	ClCCCCl + Br	2.1
trimethylsilyl	C[Si](C)(C)CCBr	C[Si](C)(C)CCCl + Br	2.3
methylsulfinyl	CS(=O)CCBr	CS(=O)CCCl + Br	2.1
methylthio	CSCCBr	CSCCCl + Br	2.3
phenoxy	BrCCOc1ccccc1	ClCCOc1ccccc1 + Br	2.3
phenyl	BrCCc1ccccc1	ClCCc1ccccc1 + Br	2.2
4-pyridyl	BrCCc1ccncc1	ClCCc1ccncc1 + Br	2.2
4-aminophenyl	Nc1ccc(CCBr)cc1	Nc1ccc(CCCl)cc1 + Br	2.2
propargyl	C#CCCCBr	C#CCCCCl + Br	2.2
4-cyanophenyl	N#Cc1ccc(CCBr)cc1	N#Cc1ccc(CCCl)cc1 + Br	2.2
bromo	BrCCBr	ClCCBr + Br	2.4

### Proton affinity

substituent	molecule	product	proton affinity (kcal/mol)
vinyl	C=CC1CCN(SC)C(=O)C1	C=CC1CCN(SC)C(=[OH+])C1	222.1
dimethylamino	CSN1CCC(N(C)C)CC1=O	CSN1CCC(N(C)C)CC1=[OH+]	222.3
acetoxy	CSN1CCC(OC(C)=O)CC1=O	CSN1CCC(OC(C)=O)CC1=[OH+]	221.1
acetamido	CSN1CCC(NC(C)=O)CC1=O	CSN1CCC(NC(C)=O)CC1=[OH+]	224.9
bromo	CSN1CCC(Br)CC1=O	CSN1CCC(Br)CC1=[OH+]	218.3
aminomethyl	CSN1CCC(CN)CC1=O	CSN1CCC(CN)CC1=[OH+]	225.4
isopropyl	CSN1CCC(C(C)C)CC1=O	CSN1CCC(C(C)C)CC1=[OH+]	223.2
phenyl	CSN1CCC(c2ccccc2)CC1=O	CSN1CCC(c2ccccc2)CC1=[OH+]	221.8
amino	CSN1CCC(N)CC1=O	CSN1CCC(N)CC1=[OH+]	224.3
trifluoromethyl	CSN1CCC(C(F)(F)F)CC1=O	CSN1CCC(C(F)(F)F)CC1=[OH+]	216.5
formyl	CSN1CCC(C=O)CC1=O	CSN1CCC(C=O)CC1=[OH+]	221.9
H	CSN1CCCCC1=O	CSN1CCCCC1=[OH+]	221.2